## Reaction energies, calculated (isolated molecules, 298.15 K, ±2 kJ/mol)

reaction                                    reaction enthalpy (kJ/mol)  Gibbs energy of reaction (kJ/mol)
C1CC2CCC2CO1 + [H][H] -> C1CCCOCCC1         -107.2                      -74.5
C1CC2CCC2CO1 + ClCl -> ClC1CC2COCCC12 + Cl  -134.3                      -132.4
C1CC2CCC2CO1 + ClCl -> ClC12CCOCC1CC2 + Cl  -146.9                      -144.1
C1CC2CCC2CO1 + [H][H] -> CCC1CCOCC1         -148.7                      -118.9